Calculated tautomeric equilibria (gas phase, 298.15 K, ±0.5 kcal/mol)

tautomer A	tautomer B	ΔH (A to B) (kcal/mol)	ΔG (A to B) (kcal/mol)	B at equilibrium (%)
CC=CC(O)=CC=C(O)C=O	C=CCC(=O)CCC(=O)C=O	0.1	-0.4	68
CC=CC(=O)C=CC(O)C=O	C=CCC(=O)CCC(=O)C=O	-6.0	-6.8	>99
C=CC=C(O)C=CC(=O)CO	C=CCC(=O)CCC(=O)C=O	-7.2	-7.8	>99
C=CCC(O)=CCC(=O)C=O	C=CCC(=O)CCC(=O)C=O	-9.3	-10.3	>99
CC=CC(O)=CCC(=O)COC	C=CCC(=O)CCC(=O)COC	-4.2	-5.4	>99
C=CCC(O)=CCC(=O)COC	C=CCC(=O)CCC(=O)COC	-9.3	-10.1	>99
CCC=C(O)C=CC(O)=COC	C=CCC(=O)CCC(=O)COC	-10.7	-10.9	>99
C=CCC(=O)CCC(O)=COC	C=CCC(=O)CCC(=O)COC	-9.7	-10.1	>99
C=CC=C(O)CC=C(O)[Si](C)(C)C	C=CCC(=O)CCC(=O)[Si](C)(C)C	-10.8	-11.9	>99
CC=CC(O)=CC=C(O)[Si](C)(C)C	C=CCC(=O)CCC(=O)[Si](C)(C)C	-8.0	-8.7	>99
CCC=C(O)C=CC(=O)[Si](C)(C)C	C=CCC(=O)CCC(=O)[Si](C)(C)C	-7.1	-7.7	>99
CC=CC(=O)CCC(=O)[Si](C)(C)C	C=CCC(=O)CCC(=O)[Si](C)(C)C	4.2	4.1	<1
C=CCC(=O)CC=C(O)c1ccco1	C=CCC(=O)CCC(=O)c1ccco1	-8.6	-9.3	>99
C=CCC(O)=CC=C(O)c1ccco1	C=CCC(=O)CCC(=O)c1ccco1	-18.3	-18.3	>99
C=CCC(O)=CCC(=O)c1ccco1	C=CCC(=O)CCC(=O)c1ccco1	-8.7	-9.4	>99
C=CC=C(O)CCC(=O)c1ccco1	C=CCC(=O)CCC(=O)c1ccco1	-5.6	-6.6	>99
CCCC(=O)C=CC(N)=O	C=CCC(=O)CCC(N)=O	1.0	2.3	2
C=CCC(=O)CCC(=N)O	C=CCC(=O)CCC(N)=O	-12.3	-12.6	>99
C=CC=C(O)CCC(N)=O	C=CCC(=O)CCC(N)=O	-3.3	-3.7	>99
CCCC(=O)C=CC(=N)O	C=CCC(=O)CCC(N)=O	-9.7	-9.3	>99
CCC=C(O)C=CC=O	C=CCC(=O)CCC=O	-4.5	-4.6	>99
CCCC(=O)C=CC=O	C=CCC(=O)CCC=O	1.8	2.1	3
CC=CC(=O)CCC=O	C=CCC(=O)CCC=O	3.6	3.9	<1
C=CCC(=O)CC=CO	C=CCC(=O)CCC=O	-10.5	-10.5	>99
CC#CC(O)=CCC(=O)C(=N)O	CC#CC(=O)CCC(=O)C(N)=O	-20.7	-20.8	>99
CC#CC(=O)CC=C(O)C(N)=O	CC#CC(=O)CCC(=O)C(N)=O	-6.7	-7.2	>99
CC#CC(=O)C=CC(=O)C(N)O	CC#CC(=O)CCC(=O)C(N)=O	-26.6	-26.5	>99
CC#CC(O)=CCC(=O)C(N)=O	CC#CC(=O)CCC(=O)C(N)=O	-9.7	-9.1	>99
CC#CC(=O)CCC(O)=C1CCC1	CC#CC(=O)CCC(=O)C1CCC1	-12.3	-12.2	>99
CC#CC(O)=CCC(=O)C1CCC1	CC#CC(=O)CCC(=O)C1CCC1	-9.9	-9.6	>99
CC#CC(=O)CC=C(O)C1CCC1	CC#CC(=O)CCC(=O)C1CCC1	-9.7	-10.3	>99
CC#CC(O)=CC=C(O)C1CCC1	CC#CC(=O)CCC(=O)C1CCC1	-15.5	-16.0	>99